**Geometry, calculated (isolated molecules, Å, at the energy minimum)**

CN[C@@H](C)[C@@H]1CCNC[C@H]1O, C8H18N2O:

Rotational constants (GHz): 1.851, 0.746, 0.562

29
C8H18N2O
C 1.7857 -0.1920 2.9298
N 1.4425 -0.5064 1.5488
C 0.6992 0.5571 0.8521
C 1.5833 1.7603 0.5335
C 0.0199 -0.0266 -0.3954
C -0.6730 1.0622 -1.2214
C -1.4370 0.4803 -2.3991
N -2.4121 -0.4814 -1.9100
C -1.7390 -1.5996 -1.2683
C -0.9979 -1.1167 -0.0353
O -0.4035 -2.2578 0.5473
H 0.8668 -0.0805 3.5034
H 2.3479 -1.0204 3.3550
H 2.3761 0.7213 3.0509
H 2.2868 -0.7063 1.0244
H -0.0927 0.8711 1.5410
H 2.2864 1.5093 -0.2640
H 2.1559 2.0632 1.4086
H 1.0002 2.6203 0.2113
H 0.7951 -0.4972 -1.0164
H -1.3759 1.6068 -0.5844
H 0.0603 1.7782 -1.5922
H -0.7184 0.0205 -3.0967
H -1.9589 1.2733 -2.9339
H -2.9882 -0.8139 -2.6701
H -1.0063 -2.0913 -1.9261
H -2.4708 -2.3460 -0.9634
H -1.7356 -0.6725 0.6485
H 0.3031 -1.9150 1.1222

CN[C@@H](C)[C@H]1CCNC[C@@H]1O, C8H18N2O:

Rotational constants (GHz): 1.680, 0.765, 0.682

29
C8H18N2O
C 3.0168 -0.4588 -0.0599
N 2.0126 -0.2392 -1.0951
C 0.9810 0.7448 -0.7333
C 0.3162 1.2158 -2.0174
C -0.0012 0.1415 0.2821
C -0.9368 1.1962 0.8721
C -1.8539 0.5722 1.9211
N -2.6119 -0.5712 1.4291
C -1.7398 -1.5681 0.8235
C -0.8308 -1.0172 -0.2687
O -0.0354 -2.0861 -0.7408
H 2.5821 -1.0094 0.7712
H 3.8236 -1.0629 -0.4685
H 3.4374 0.4762 0.3281
H 2.4750 0.0806 -1.9364
H 1.4492 1.6146 -0.2457
H 1.0469 1.7136 -2.6563
H -0.4831 1.9256 -1.8167
H -0.0978 0.3729 -2.5697
H 0.5908 -0.2652 1.1106
H -1.5541 1.6352 0.0833
H -0.3531 2.0087 1.3141
H -2.5532 1.3123 2.3098
H -1.2500 0.2251 2.7645
H -3.2927 -0.2575 0.7479
H -2.3421 -2.3792 0.4160
H -1.1062 -1.9946 1.6058
H -1.4705 -0.6352 -1.0788
H 0.7809 -1.6908 -1.0918

C=C(C)C[C@@H](Br)C(F)(F)F, C6H8BrF3:

Rotational constants (GHz): 1.170, 0.721, 0.541

18
C6H8BrF3
C 0.5733 0.9519 -2.1906
C 0.6776 0.1771 -1.1110
C 1.9996 -0.3076 -0.5963
C -0.5485 -0.2677 -0.3640
C -0.5196 0.0797 1.1182
Br -0.3924 1.9928 1.3897
C -1.7474 -0.4425 1.8402
F -1.7254 -0.1621 3.1409
F -2.8810 0.0402 1.3345
F -1.7935 -1.7786 1.7241
H 1.4483 1.2562 -2.7475
H -0.3884 1.3015 -2.5393
H 2.2191 0.1184 0.3847
H 2.0036 -1.3941 -0.4894
H 2.8047 -0.0236 -1.2694
H -0.6334 -1.3567 -0.4295
H -1.4409 0.1643 -0.8141
H 0.3442 -0.3494 1.6189

O/N=C/[C@@H]1CC[C@@]2(Cl)CS[C@H]2[C@@H]1NO, C8H13ClN2O2S:

Rotational constants (GHz): 0.795, 0.349, 0.329

27
C8H13ClN2O2S
O 3.3019 2.7243 -1.7252
N 2.8573 1.5753 -1.0523
C 1.5877 1.4924 -1.0957
C 0.9265 0.3243 -0.4397
C 0.1313 -0.5210 -1.4403
C -0.3549 -1.7892 -0.7555
C -1.2421 -1.5043 0.4528
Cl -2.9220 -1.1761 -0.1210
C -1.1414 -2.6053 1.5070
S 0.2074 -1.6673 2.3355
C -0.7071 -0.3912 1.3650
C 0.0341 0.7707 0.7248
N -0.9139 1.7840 0.2413
O -1.6054 2.3054 1.3897
H 4.2542 2.6668 -1.6236
H 0.9960 2.2508 -1.6001
H 1.7171 -0.3017 -0.0201
H -0.7088 0.0464 -1.8497
H 0.7722 -0.7839 -2.2819
H 0.5163 -2.3422 -0.3982
H -0.9016 -2.4348 -1.4413
H -2.0184 -2.6531 2.1467
H -0.8647 -3.5908 1.1413
H -1.5041 -0.0027 1.9972
H 0.6504 1.2675 1.4751
H -1.6560 1.3123 -0.2689
H -1.4119 3.2434 1.3370

O/N=C/[C@@H]1CC[C@]2(Cl)CS[C@@H]2[C@@H]1NO, C8H13ClN2O2S:

Rotational constants (GHz): 0.745, 0.398, 0.356

27
C8H13ClN2O2S
O -1.7889 -2.0627 -3.0247
N -1.4668 -0.7420 -2.6774
C -0.7931 -0.7123 -1.5965
C -0.3386 0.6270 -1.0975
C 1.1847 0.7898 -1.1865
C 1.9045 -0.1520 -0.2331
C 1.5371 0.1224 1.2207
Cl 2.4945 1.5275 1.8144
C 1.6465 -1.1242 2.0975
S -0.1238 -1.5028 1.7592
C 0.0309 0.3053 1.4321
C -0.8041 0.9329 0.3330
N -2.1866 0.4960 0.4851
O -2.7226 1.1570 1.6418
H -2.2849 -1.9478 -3.8379
H -0.5571 -1.6276 -1.0623
H -0.8029 1.3642 -1.7567
H 1.4466 1.8231 -0.9466
H 1.5045 0.6028 -2.2112
H 2.9853 -0.0701 -0.3396
H 1.6301 -1.1843 -0.4591
H 2.3527 -1.8805 1.7651
H 1.7947 -0.8826 3.1465
H -0.1564 0.8220 2.3716
H -0.7263 2.0196 0.4706
H -2.7268 0.8754 -0.2870
H -3.0333 0.4240 2.1783

COC(=O)[C@@H](O)c1ccncn1, C7H8N2O3:

Rotational constants (GHz): 1.776, 0.620, 0.559

20
C7H8N2O3
C -2.1498 2.5543 -0.0655
O -1.1497 1.7938 0.6265
C -0.0454 1.5765 -0.0771
O 0.1414 1.9609 -1.2053
C 0.9761 0.7199 0.6718
O 0.8751 0.8042 2.0542
C 0.8123 -0.7090 0.1807
C 1.0215 -1.0792 -1.1430
C 0.8254 -2.4146 -1.4472
N 0.4502 -3.3173 -0.5328
C 0.2738 -2.8512 0.6970
N 0.4359 -1.5891 1.1034
H -2.9690 2.6584 0.6353
H -2.4689 2.0264 -0.9602
H -1.7534 3.5263 -0.3454
H 1.9513 1.0887 0.3476
H 0.5244 -0.0478 2.3522
H 1.3104 -0.3549 -1.8895
H 0.9713 -2.7835 -2.4537
H -0.0330 -3.5629 1.4511